Electron affinities of radicals (computed, isolated molecules, 298.15 K, machine-learned potential, ±0.6 kcal/mol):

{"radical": "Cc1ncc(OC(=O)c2ncnc(C(F)(F)F)c2[N+](=O)[O-])cc1[O]", "anion": "Cc1ncc(OC(=O)c2ncnc(C(F)(F)F)c2[N+](=O)[O-])cc1[O-]", "electron_affinity_kcal_per_mol": 73.8}
{"radical": "[CH2]S(=O)(=O)C1C=C1[N+](=O)[O-]", "anion": "[CH2-]S(=O)(=O)C1C=C1[N+](=O)[O-]", "electron_affinity_kcal_per_mol": 60.3}
{"radical": "CS(=O)(=O)[C]1C=C1[N+](=O)[O-]", "anion": "CS(=O)(=O)[C-]1C=C1[N+](=O)[O-]", "electron_affinity_kcal_per_mol": 63.5}
{"radical": "CN(C)N1CCO[C](S(C)(=O)=O)C1", "anion": "CN(C)N1CCO[C-](S(C)(=O)=O)C1", "electron_affinity_kcal_per_mol": 38.7}
{"radical": "[CH2]S(=O)(=O)C1CN(N(C)C)CCO1", "anion": "[CH2-]S(=O)(=O)C1CN(N(C)C)CCO1", "electron_affinity_kcal_per_mol": 54.7}
{"radical": "CSCCCCC[NH]", "anion": "CSCCCCC[NH-]", "electron_affinity_kcal_per_mol": 22.9}
{"radical": "CN(C)[C](O)C(=O)OCC(F)(F)F", "anion": "CN(C)[C-](O)C(=O)OCC(F)(F)F", "electron_affinity_kcal_per_mol": 31.6}
{"radical": "CN(C)C([O])C(=O)OCC(F)(F)F", "anion": "CN(C)C([O-])C(=O)OCC(F)(F)F", "electron_affinity_kcal_per_mol": 66.4}
{"radical": "CCOc1cc(C(=O)[C]2CCC3NCCC3C2)cnn1", "anion": "CCOc1cc(C(=O)[C-]2CCC3NCCC3C2)cnn1", "electron_affinity_kcal_per_mol": 54.0}
{"radical": "CCOc1cc(C(=O)C2CCC3[N]CCC3C2)cnn1", "anion": "CCOc1cc(C(=O)C2CCC3[N-]CCC3C2)cnn1", "electron_affinity_kcal_per_mol": 25.1}
{"radical": "CN([CH]C#N)C(=O)CC(F)(F)F", "anion": "CN([CH-]C#N)C(=O)CC(F)(F)F", "electron_affinity_kcal_per_mol": 49.9}
{"radical": "CN(CC#N)C(=O)[CH]C(F)(F)F", "anion": "CN(CC#N)C(=O)[CH-]C(F)(F)F", "electron_affinity_kcal_per_mol": 67.0}
{"radical": "CC(C)C([O])(C#N)Cc1ccc(C#N)cc1", "anion": "CC(C)C([O-])(C#N)Cc1ccc(C#N)cc1", "electron_affinity_kcal_per_mol": 79.5}
{"radical": "O=C[CH]NC(=O)OCC1CC1", "anion": "O=C[CH-]NC(=O)OCC1CC1", "electron_affinity_kcal_per_mol": 41.1}
{"radical": "O=CC[N]C(=O)OCC1CC1", "anion": "O=CC[N-]C(=O)OCC1CC1", "electron_affinity_kcal_per_mol": 72.8}
{"radical": "CC(C)C1CCCC(C=O)[N]1", "anion": "CC(C)C1CCCC(C=O)[N-]1", "electron_affinity_kcal_per_mol": 33.5}